Bond lengths and angles (calculated, gas phase, atoms numbered as in the SMILES, hydrogens last)

CC(=O)CCC(=O)N(C)COC(F)(F)F:

bond     length (Å)
C1-C2    1.501
C2=O3    1.212
C2-C4    1.518
C4-C5    1.515
C5-C6    1.517
C6=O7    1.216
C6-N8    1.377
N8-C9    1.456
N8-C10   1.408
C10-O11  1.459
O11-C12  1.336
C12-F13  1.319
C12-F14  1.341
C12-F15  1.339

angle        value (degrees)
C1-C2-O3     122.6
C1-C2-C4     116.6
O3-C2-C4     120.9
C2-C4-C5     111.2
C4-C5-C6     109.6
C5-C6-O7     121.6
C5-C6-N8     117.7
O7-C6-N8     120.7
C6-N8-C9     117.6
C6-N8-C10    121.8
C9-N8-C10    117.9
N8-C10-O11   108.5
C10-O11-C12  114.8
O11-C12-F13  108.8

CC(=O)CCC(=O)N(C)CP(C)C:

bond     length (Å)
C1-C2    1.501
C2=O3    1.212
C2-C4    1.517
C4-C5    1.515
C5-C6    1.521
C6=O7    1.226
C6-N8    1.356
N8-C9    1.448
N8-C10   1.452
C10-P11  1.859
P11-C12  1.833
P11-C13  1.837

angle        value (degrees)
C1-C2-O3     122.3
C1-C2-C4     116.6
O3-C2-C4     121.1
C2-C4-C5     110.9
C4-C5-C6     109.0
C5-C6-O7     120.2
C5-C6-N8     118.0
O7-C6-N8     121.8
C6-N8-C9     125.2
C6-N8-C10    118.7
C9-N8-C10    116.0
N8-C10-P11   111.6
C10-P11-C12  99.3
C10-P11-C13  97.0

CC(=O)CCC(=O)N(C)C[S@@](C)=O:

bond     length (Å)
C1-C2    1.501
C2=O3    1.213
C2-C4    1.515
C4-C5    1.514
C5-C6    1.516
C6=O7    1.225
C6-N8    1.362
N8-C9    1.458
N8-C10   1.434
C10-S11  1.828
S11-C12  1.789
S11=O13  1.487

angle        value (degrees)
C1-C2-O3     122.3
C1-C2-C4     116.5
O3-C2-C4     121.2
C2-C4-C5     111.3
C4-C5-C6     109.6
C5-C6-O7     121.2
C5-C6-N8     116.7
O7-C6-N8     122.1
C6-N8-C9     122.9
C6-N8-C10    118.1
C9-N8-C10    118.8
N8-C10-S11   114.3
C10-S11-C12  97.5
C10-S11-O13  106.3

CC(=O)CCN(C)C(=O)CB(O)O:

bond     length (Å)
C1-C2    1.505
C2=O3    1.213
C2-C4    1.511
C4-C5    1.519
C5-N6    1.460
N6-C7    1.457
N6-C8    1.350
C8=O9    1.239
C8-C10   1.510
C10-B11  1.588
B11-O12  1.349
B11-O13  1.365

angle        value (degrees)
C1-C2-O3     121.9
C1-C2-C4     116.3
O3-C2-C4     121.7
C2-C4-C5     113.5
C4-C5-N6     112.7
C5-N6-C7     119.9
C5-N6-C8     117.4
C7-N6-C8     122.7
N6-C8-O9     120.1
N6-C8-C10    118.0
O9-C8-C10    121.9
C8-C10-B11   115.0
C10-B11-O12  123.1
C10-B11-O13  116.4